# Geometry and vibrations (computed, gas phase, Å, at the energy minimum)

## CN(C)[C@@H]1C[C@H](S)[C@@H](C(N)=O)CO1, C8H16N2O2S

29
CN(C)[C@@H]1C[C@H](S)[C@@H](C(N)=O)CO1
C 0.148 -3.086 -0.268
N 0.716 -2.103 -1.179
C 0.257 -2.345 -2.540
C 0.517 -0.743 -0.791
C 1.162 -0.388 0.539
C 0.945 1.088 0.850
S 1.685 1.567 2.439
C -0.538 1.443 0.768
C -0.724 2.946 0.844
N -1.604 3.391 1.781
O -0.162 3.692 0.065
C -1.100 0.947 -0.568
O -0.884 -0.436 -0.734
H -0.941 -3.001 -0.180
H 0.591 -2.995 0.720
H 0.387 -4.078 -0.646
H -0.833 -2.292 -2.634
H 0.698 -1.607 -3.208
H 0.588 -3.333 -2.854
H 0.960 -0.116 -1.577
H 2.227 -0.615 0.505
H 0.710 -0.986 1.333
H 1.473 1.707 0.120
H 1.101 0.600 3.159
H -1.074 0.940 1.578
H -1.648 4.385 1.923
H -1.854 2.797 2.548
H -0.626 1.513 -1.378
H -2.176 1.107 -0.615

Vibrational wavenumbers, cm⁻¹: 43, 55, 71, 119, 136, 154, 188, 221, 227, 235, 264, 271, 300, 344, 358, 369, 426, 432, 466, 500, 568, 576, 598, 660, 740, 760, 821, 887, 917, 932, 947, 1011, 1053, 1072, 1083, 1092, 1107, 1117, 1121, 1140, 1162, 1194, 1208, 1235, 1257, 1279, 1288, 1320, 1335, 1350, 1360, 1377, 1400, 1431, 1432, 1444, 1476, 1485, 1492, 1508, 1509, 1513, 1528, 1631, 1765, 2687, 2981, 2997, 3000, 3009, 3041, 3049, 3065, 3084, 3095, 3105, 3115, 3124, 3137, 3594, 3730
Zero-point energy: 154.6 kcal/mol
Entropy at 298.15 K (vibrations below 60 cm^-1 counted as 60): 496.5 J/(mol K)
Rotational constants (GHz): 1.203, 0.419, 0.350

## CN(C)[C@@H]1C[C@H](S)[C@H](C(N)=O)CO1, C8H16N2O2S

29
CN(C)[C@@H]1C[C@H](S)[C@H](C(N)=O)CO1
C 1.193 -1.757 -1.814
N 1.942 -0.706 -1.138
C 2.604 0.151 -2.110
C 1.190 0.049 -0.191
C 0.647 -0.786 0.959
C -0.135 0.102 1.925
S -0.776 -0.805 3.360
C -1.197 0.931 1.201
C -2.384 0.115 0.713
N -3.502 0.851 0.466
O -2.350 -1.084 0.508
C -0.528 1.644 0.016
O 0.109 0.738 -0.847
H 1.877 -2.293 -2.470
H 0.367 -1.363 -2.417
H 0.793 -2.467 -1.096
H 3.313 -0.445 -2.684
H 3.157 0.932 -1.589
H 1.901 0.624 -2.805
H 1.862 0.820 0.213
H -0.020 -1.554 0.579
H 1.477 -1.259 1.481
H 0.560 0.815 2.379
H -1.544 -1.644 2.654
H -1.571 1.696 1.887
H -4.330 0.357 0.187
H -3.592 1.790 0.801
H 0.200 2.366 0.412
H -1.262 2.185 -0.579

Vibrational wavenumbers, cm⁻¹: 41, 60, 65, 136, 155, 169, 190, 217, 236, 238, 258, 287, 320, 330, 356, 365, 410, 450, 476, 506, 555, 590, 599, 675, 726, 779, 822, 874, 893, 935, 947, 967, 1036, 1055, 1073, 1078, 1110, 1121, 1125, 1136, 1178, 1196, 1217, 1242, 1253, 1283, 1288, 1311, 1328, 1340, 1363, 1380, 1404, 1430, 1441, 1446, 1475, 1487, 1492, 1502, 1508, 1512, 1527, 1629, 1760, 2703, 2964, 2971, 2995, 3003, 3026, 3045, 3079, 3081, 3095, 3098, 3120, 3140, 3155, 3604, 3742
Zero-point energy: 154.6 kcal/mol
Entropy at 298.15 K (vibrations below 60 cm^-1 counted as 60): 492.7 J/(mol K)
Rotational constants (GHz): 1.041, 0.491, 0.419

## NC(=O)[C@@H]1NC(=O)[C@H]1C1CCC1, C8H12N2O2

24
NC(=O)[C@@H]1NC(=O)[C@H]1C1CCC1
N 1.328 -0.693 3.360
C 1.265 -1.297 2.151
O 1.257 -2.502 1.990
C 1.150 -0.366 0.965
N 1.373 1.063 1.211
C 0.145 1.451 0.704
O -0.313 2.532 0.454
C -0.311 -0.010 0.554
C -0.743 -0.429 -0.830
C -1.994 0.237 -1.449
C -1.275 0.194 -2.815
C 0.065 0.056 -2.057
H 1.280 0.305 3.432
H 1.317 -1.265 4.184
H 1.725 -0.780 0.139
H 2.238 1.580 1.172
H -1.045 -0.297 1.308
H -0.841 -1.515 -0.858
H -2.943 -0.284 -1.349
H -2.097 1.261 -1.092
H -1.514 -0.716 -3.362
H -1.393 1.050 -3.474
H 0.820 -0.612 -2.465
H 0.507 1.037 -1.876

Vibrational wavenumbers, cm⁻¹: 52, 65, 67, 103, 141, 154, 202, 276, 287, 347, 413, 424, 487, 535, 574, 610, 622, 734, 741, 766, 793, 822, 868, 911, 935, 941, 966, 984, 1009, 1034, 1064, 1093, 1119, 1155, 1163, 1203, 1216, 1240, 1257, 1265, 1271, 1283, 1295, 1327, 1358, 1367, 1381, 1403, 1484, 1491, 1519, 1610, 1771, 1854, 3053, 3060, 3070, 3072, 3080, 3099, 3116, 3126, 3140, 3595, 3604, 3744
Zero-point energy: 125.5 kcal/mol
Entropy at 298.15 K (vibrations below 60 cm^-1 counted as 60): 449.5 J/(mol K)
Rotational constants (GHz): 1.629, 0.630, 0.515